Geometry (computed, gas phase, Å, at the energy minimum):

C=C[C@H](CN)N/C=C\C(C)=O, C8H14N2O

Rotational constants (GHz): 1.777, 0.550, 0.483

25
C=C[C@H](CN)N/C=C\C(C)=O C8H14N2O
C -0.9819 2.4167 -2.6858
C -0.6845 2.0990 -1.4284
C -1.1339 0.8333 -0.7611
C -2.1638 1.1148 0.3312
N -2.6084 -0.1443 0.9142
N 0.0036 0.1266 -0.2028
C 0.2427 -1.1749 -0.3939
C 1.2676 -1.8730 0.1870
C 2.1914 -1.2458 1.0935
C 3.3004 -2.0962 1.6626
O 2.1148 -0.0486 1.4039
H -0.6516 3.3460 -3.1258
H -1.5650 1.7503 -3.3079
H -0.0953 2.7784 -0.8211
H -1.5963 0.1732 -1.4969
H -3.0196 1.6122 -0.1249
H -1.7234 1.8125 1.0549
H -3.3672 0.0144 1.5621
H -1.8544 -0.5649 1.4425
H 0.6558 0.5839 0.4319
H -0.4486 -1.6789 -1.0590
H 1.3749 -2.9205 -0.0458
H 3.7525 -1.5862 2.5077
H 4.0604 -2.2539 0.8962
H 2.9299 -3.0740 1.9657

C=C[C@H](CN)N/C=C/C(F)F, C7H12F2N2

Rotational constants (GHz): 2.268, 0.464, 0.424

23
C=C[C@H](CN)N/C=C/C(F)F C7H12F2N2
C -2.1101 -0.4840 -0.3246
C -1.0551 -1.2940 -0.3188
C 0.2883 -0.9688 0.2887
C 0.5591 -1.8877 1.4811
N -0.3241 -1.5171 2.5834
N 0.4339 0.3899 0.7361
C 0.5939 1.4463 -0.1060
C 0.6929 1.4067 -1.4458
C 0.9372 2.6463 -2.1977
F -0.0541 2.8812 -3.1129
F 2.0889 2.5685 -2.9354
H -2.0516 0.5118 0.0926
H -3.0469 -0.7908 -0.7659
H -1.1306 -2.2808 -0.7646
H 1.0595 -1.1667 -0.4631
H 1.5879 -1.7392 1.8065
H 0.4517 -2.9268 1.1541
H -0.0837 -2.0259 3.4217
H -1.2830 -1.7458 2.3544
H 0.1708 0.5537 1.6924
H 0.6688 2.4011 0.4017
H 0.5927 0.4953 -2.0175
H 1.0137 3.5269 -1.5603

C=C[C@H](CN)N/C=C/CO, C7H14N2O

Rotational constants (GHz): 2.604, 0.548, 0.498

24
C=C[C@H](CN)N/C=C/CO C7H14N2O
C 0.0452 0.7431 2.2084
C 1.0202 -0.0846 1.8381
C 1.3318 -0.4823 0.4153
C 2.7004 0.0682 0.0132
N 2.6277 1.5240 -0.0765
N 0.3670 -0.0539 -0.5701
C -0.9136 -0.5620 -0.5501
C -2.0074 0.0071 -1.0798
C -3.3225 -0.6903 -1.1013
O -3.7372 -1.0484 -2.4213
H -0.6337 1.1728 1.4850
H -0.1058 0.9933 3.2484
H 1.6744 -0.5129 2.5921
H 1.3940 -1.5746 0.3757
H 2.9506 -0.3201 -0.9730
H 3.4496 -0.2958 0.7243
H 2.5222 1.9283 0.8450
H 3.4749 1.9001 -0.4768
H 0.4707 0.9169 -0.8256
H -0.9950 -1.5360 -0.0774
H -1.9415 0.9796 -1.5555
H -3.2765 -1.5780 -0.4621
H -4.1199 -0.0512 -0.7249
H -2.9758 -1.4432 -2.8513

C=C[C@H](CN)N/C=C\S(C)(=O)=O, C7H14N2O2S

Rotational constants (GHz): 1.498, 0.448, 0.419

26
C=C[C@H](CN)N/C=C\S(C)(=O)=O C7H14N2O2S
C 0.9639 -2.3184 1.0270
C 0.1328 -1.7579 1.9042
C -0.5766 -0.4440 1.7070
C -2.0988 -0.6556 1.6558
N -2.5931 -1.4092 0.5176
N -0.1469 0.2619 0.5178
C 1.0018 0.9720 0.5089
C 1.7154 1.3956 -0.5633
S 1.3180 0.9934 -2.1920
C 0.4231 2.3850 -2.8138
O 0.3887 -0.1149 -2.1743
O 2.5248 0.8899 -2.9563
H 1.4175 -3.2771 1.2314
H 1.2177 -1.8377 0.0914
H -0.0984 -2.2731 2.8311
H -0.3662 0.2015 2.5654
H -2.3987 -1.1708 2.5694
H -2.5846 0.3194 1.6571
H -2.4966 -0.8892 -0.3436
H -2.0883 -2.2791 0.4074
H -0.3895 -0.1547 -0.3722
H 1.3684 1.2456 1.4921
H 2.6086 1.9845 -0.4347
H 0.1681 2.1483 -3.8446
H 1.0634 3.2615 -2.7719
H -0.4743 2.5233 -2.2169

C=C[C@H](CN)N/C=C/SC, C7H14N2S

Rotational constants (GHz): 2.053, 0.519, 0.442

24
C=C[C@H](CN)N/C=C/SC C7H14N2S
C -0.2664 -0.8279 2.0554
C 0.5616 0.1543 1.7104
C 0.3312 1.1155 0.5772
C 0.1090 2.5155 1.1481
N -0.1580 3.4666 0.0730
N -0.8021 0.7738 -0.2522
C -0.6773 -0.1939 -1.2290
C 0.2950 -1.1180 -1.3275
S 0.3418 -2.2072 -2.6984
C 0.0379 -3.7893 -1.8814
H -1.1720 -1.0110 1.4944
H -0.0465 -1.4696 2.8959
H 1.4744 0.3172 2.2737
H 1.2448 1.1349 -0.0400
H -0.7674 2.4819 1.7962
H 0.9716 2.7733 1.7700
H 0.6779 3.6318 -0.4724
H -0.4473 4.3580 0.4491
H -1.2764 1.6053 -0.5738
H -1.4690 -0.1833 -1.9675
H 1.0950 -1.1839 -0.6018
H 0.8002 -3.9849 -1.1307
H -0.9467 -3.7995 -1.4205
H 0.0890 -4.5597 -2.6482

C=C[C@H](CN)N/C=C\SC, C7H14N2S

Rotational constants (GHz): 1.544, 0.662, 0.533

24
C=C[C@H](CN)N/C=C\SC C7H14N2S
C 1.4494 1.8632 1.4155
C 1.6866 0.5683 1.6169
C 0.9120 -0.5621 0.9942
C 1.8328 -1.4664 0.1849
N 1.1181 -2.6764 -0.1966
N -0.1846 -0.1303 0.1439
C -1.3609 0.2837 0.7243
C -2.2315 1.1533 0.1795
S -1.8904 1.9565 -1.3454
C -2.2591 0.6257 -2.5178
H 2.0592 2.6167 1.8918
H 0.6408 2.2057 0.7835
H 2.5009 0.2689 2.2687
H 0.4756 -1.1781 1.7857
H 2.2194 -0.8839 -0.6624
H 2.6872 -1.7428 0.8031
H 0.2923 -2.4192 -0.7223
H 1.6886 -3.2563 -0.7956
H 0.0979 0.4735 -0.6210
H -1.5909 -0.1863 1.6729
H -3.1597 1.3725 0.6839
H -2.0068 0.9953 -3.5095
H -3.3155 0.3741 -2.4825
H -1.6615 -0.2555 -2.2958